Computed enthalpies of homolysis of OCc1nc(Br)cs1 (gas phase, 298.15 K, ±1.9 kJ/mol):

| bond | radicals formed | enthalpy of homolysis (kJ/mol) |
| --- | --- | --- |
| C-H | O[CH]c1nc(Br)cs1 + [H] (hydrogen atom) | 328.0 |
| C-O | [OH] (hydroxyl radical) + [CH2]c1nc(Br)cs1 | 334.4 |
| C-Br | OCc1n[c]cs1 + [Br] (bromine atom) | 343.8 |
| C-C | [CH2]O + Brc1cs[c]n1 | 423.0 |
| O-H | [O]Cc1nc(Br)cs1 + [H] (hydrogen atom) | 442.1 |
| C-H | OCc1nc(Br)[c]s1 + [H] (hydrogen atom) | 502.5 |